# Bonds broken and formed (calculated, gas phase, 298.15 K, bond dissociation enthalpies in kJ/mol, ±2 kJ/mol)

c1ccc2[nH]cnc2c1 + hydrogen fluoride (F) -> Fc1ccc2nc[nH]c2c1 + hydrogen ([H][H])
Broken: C-H in c1ccc2[nH]cnc2c1 473.2, F-H in hydrogen fluoride (F) 570.3
Formed: C-F in Fc1ccc2nc[nH]c2c1 528.3, H-H in hydrogen ([H][H]) 435.4
ΔH = 1043.5 - 963.7 = 79.8 kJ/mol

c1nc2ccc(C3CC3)cc2[nH]1 + chlorine (ClCl) -> hydrogen chloride (Cl) + ClC1(c2ccc3nc[nH]c3c2)CC1
Broken: H-C in c1nc2ccc(C3CC3)cc2[nH]1 406.3, Cl-Cl in chlorine (ClCl) 242.0
Formed: H-Cl in hydrogen chloride (Cl) 431.1, C-Cl in ClC1(c2ccc3nc[nH]c3c2)CC1 337.4
ΔH = 648.3 - 768.5 = -120.2 kJ/mol